**Computed geometry of C1CCC[C@H]2OCCCC[C@@H]2CC1, C12H22O (gas phase, Å, at the energy minimum)**

Rotational constants (GHz): 1.392, 0.572, 0.457

35
C1CCC[C@H]2OCCCC[C@@H]2CC1 C12H22O
C 1.5462 1.2679 2.1952
C 2.3180 -0.0476 2.1038
C 1.7261 -1.1518 1.2309
C 1.6198 -0.8305 -0.2685
C 0.1998 -0.5447 -0.7409
O -0.5173 -1.7666 -0.5526
C -1.2886 -2.1946 -1.6537
C -2.3463 -1.1805 -2.0796
C -2.8450 -0.3429 -0.9052
C -1.9307 0.8394 -0.5887
C -0.5436 0.5602 0.0096
C 0.1829 1.9102 0.0683
C 1.4757 2.0597 0.8833
H 0.5400 1.0855 2.5822
H 2.0467 1.8826 2.9456
H 3.3281 0.1768 1.7456
H 2.4356 -0.4453 3.1149
H 0.7427 -1.4403 1.6071
H 2.3557 -2.0338 1.3551
H 2.2797 -0.0067 -0.5381
H 1.9523 -1.6929 -0.8477
H 0.2326 -0.2994 -1.8110
H -0.6386 -2.4513 -2.4986
H -1.7683 -3.1110 -1.3116
H -1.9496 -0.5100 -2.8456
H -3.1702 -1.7251 -2.5443
H -2.9722 -0.9739 -0.0232
H -3.8284 0.0605 -1.1533
H -1.7926 1.4109 -1.5143
H -2.4514 1.5080 0.1011
H -0.6900 0.1853 1.0263
H -0.5412 2.6183 0.4800
H 0.3687 2.2485 -0.9565
H 2.3469 1.8122 0.2769
H 1.5765 3.1231 1.1073